**Electron affinities of radicals, computed (gas phase, 298.15 K, ±0.5 kcal/mol)**

{"radical": "C=CC1CCC[N]C1", "anion": "C=CC1CCC[N-]C1", "electron_affinity_kcal_per_mol": 20.7}
{"radical": "C=CC1CCCC[N]C1", "anion": "C=CC1CCCC[N-]C1", "electron_affinity_kcal_per_mol": 21.0}
{"radical": "C=CC1CCC[N]C1C(C)C", "anion": "C=CC1CCC[N-]C1C(C)C", "electron_affinity_kcal_per_mol": 23.9}